# Calculated conformers (gas phase, atoms numbered as in the SMILES, hydrogens last, from a machine-learned potential, ±0.004 eV)

## CC(=O)N/C(=C\C(=O)O)C1CC1

| conformer | shape | energy above the lowest (eV) |
| --- | --- | --- |
| 1 | C1-C2-N4-C5 180°; C2-N4-C5-C6 180°; C5-C6-C7-O8 0°; C6-C7-O9-H18 -180°; N4-C5-C10-C11 161°; hydrogen bond N4-H···O8 1.85 Å | 0.000 |
| 2 | C1-C2-N4-C5 -178°; C2-N4-C5-C6 -180°; C5-C6-C7-O8 0°; C6-C7-O9-H18 180°; N4-C5-C10-C11 -39°; hydrogen bond N4-H···O8 1.80 Å | 0.145 |
| 3 | C1-C2-N4-C5 179°; C2-N4-C5-C6 -180°; C5-C6-C7-O8 0°; C6-C7-O9-H18 0°; N4-C5-C10-C11 159°; hydrogen bond N4-H···O8 1.83 Å | 0.199 |
| 4 | C1-C2-N4-C5 179°; C2-N4-C5-C6 -178°; C5-C6-C7-O8 180°; C6-C7-O9-H18 180°; N4-C5-C10-C11 157° | 0.200 |
| 5 | C1-C2-N4-C5 7°; C2-N4-C5-C6 -176°; C5-C6-C7-O8 -1°; C6-C7-O9-H18 -180°; N4-C5-C10-C11 152°; hydrogen bond N4-H···O8 1.88 Å | 0.218 |

## FC(F)(F)[C@@H]1N[C@@H]1c1ccc(Cl)cc1

| conformer | shape | energy above the lowest (eV) |
| --- | --- | --- |
| 1 | F1-C2-C5-N6 154°; N6-C7-C8-C9 13° | 0.000 |
| 2 | F1-C2-C5-N6 152°; N6-C7-C8-C9 36° | 0.062 |